Computed isomers of C6H11ClO4 (isolated molecules, 298.15 K, ±0.5 kcal/mol)

{"isomer": "CC(=O)OCOCOCCCl", "enthalpy_above_the_lowest_of_these_kcal_per_mol": 11.7}
{"isomer": "O=C(O)CCOCOCCCl", "enthalpy_above_the_lowest_of_these_kcal_per_mol": 5.2}
{"isomer": "COC(=O)COCOCCCl", "enthalpy_above_the_lowest_of_these_kcal_per_mol": 18.2}
{"isomer": "O=C(OCCCl)OCCCO", "enthalpy_above_the_lowest_of_these_kcal_per_mol": 0.0}